A relaxed molecule, computed positions (Å). Atoms in the order of the SMILES, hydrogens last

| atom | x (Å) | y (Å) | z (Å) |
| --- | --- | --- | --- |
| C1 | 2.895 | -4.888 | -0.261 |
| C2 | 2.080 | -3.854 | 0.370 |
| C3 | 1.407 | -3.007 | 0.903 |
| C4 | 0.589 | -1.971 | 1.525 |
| N5 | -0.055 | -1.163 | 0.505 |
| C6 | -0.915 | -0.176 | 0.855 |
| O7 | -1.160 | 0.072 | 2.025 |
| C8 | -1.542 | 0.594 | -0.288 |
| C9 | -1.393 | 2.086 | -0.076 |
| C10 | -1.851 | 3.046 | -1.195 |
| C11 | -0.640 | 3.942 | -0.851 |
| C12 | 0.014 | 2.715 | -0.180 |
| H13 | 3.423 | -4.488 | -1.124 |
| H14 | 3.634 | -5.270 | 0.441 |
| H15 | 2.276 | -5.720 | -0.592 |
| H16 | -0.173 | -2.415 | 2.166 |
| H17 | 1.202 | -1.334 | 2.164 |
| H18 | 0.142 | -1.353 | -0.460 |
| H19 | -2.601 | 0.326 | -0.318 |
| H20 | -1.099 | 0.305 | -1.243 |
| H21 | -1.848 | 2.362 | 0.875 |
| H22 | -1.727 | 2.584 | -2.175 |
| H23 | -2.849 | 3.474 | -1.125 |
| H24 | -0.109 | 4.419 | -1.671 |
| H25 | -0.908 | 4.697 | -0.113 |
| H26 | 0.576 | 2.861 | 0.739 |
| H27 | 0.630 | 2.162 | -0.893 |

Bonds of each atom but hydrogen, with their lengths:
C1: C2 1.460, H13 1.088, H14 1.089, H15 1.089
C2: C1 1.460, C3 1.206
C3: C2 1.206, C4 1.459
C4: C3 1.459, N5 1.452, H16 1.090, H17 1.091
N5: C4 1.452, C6 1.355, H18 1.003
C6: N5 1.355, O7 1.221, C8 1.514
O7: C6 1.221
C8: C6 1.514, C9 1.514, H19 1.093, H20 1.092
C9: C8 1.514, C10 1.544, C12 1.545, H21 1.090
C10: C9 1.544, C11 1.545, H22 1.091, H23 1.088
C11: C10 1.545, C12 1.544, H24 1.087, H25 1.089
C12: C9 1.545, C11 1.544, H26 1.087, H27 1.093

Double bond: C6=O7
Triple bond: C2#C3

SMILES: CC#CCNC(=O)CC1CCC1